**Calculated conformers of N/C=C/N1CCC[C@@](CF)(S(=O)(=O)Nc2cncs2)[C@H]1C(F)F (gas phase, atoms numbered as in the SMILES, hydrogens last, from a machine-learned potential, ±0.004 eV)**

conformer  shape                                                                                               relative energy (eV)
1          H24-N1-C2-C3 136°; C2-C3-N4-C5 0°; C7-C8-C9-F10 45°; C7-C8-S11-O12 44°; C8-S11-N14-C15 78°          0.000
2          H24-N1-C2-C3 11°; C2-C3-N4-C5 6°; C7-C8-C9-F10 -178°; C7-C8-S11-O12 64°; C8-S11-N14-C15 81°         0.120
3          H24-N1-C2-C3 -136°; C2-C3-N4-C5 -150°; C7-C8-C9-F10 -178°; C7-C8-S11-O12 -78°; C8-S11-N14-C15 112°  0.152
4          H24-N1-C2-C3 -135°; C2-C3-N4-C5 -7°; C7-C8-C9-F10 176°; C7-C8-S11-O12 59°; C8-S11-N14-C15 -155°     0.225
5          H24-N1-C2-C3 -11°; C2-C3-N4-C5 -151°; C7-C8-C9-F10 177°; C7-C8-S11-O12 157°; C8-S11-N14-C15 118°    0.244